## Enthalpies of isomers (calculated, gas phase, 298.15 K)

### C6H8ClN (±0.18 kcal/mol)

| isomer | relative enthalpy (kcal/mol) |
| --- | --- |
| C=C/C=C/C=N/CCl | 0.0 |
| C=C/C=C\C=N\CCl | 1.2 |
| C=C/C=C/C=N\CCl | 2.7 |
| C=C/C=C\C=N/CCl | 5.1 |

### C9H8ClFO (±0.5 kcal/mol)

| isomer | relative enthalpy (kcal/mol) |
| --- | --- |
| O=C(CCl)Cc1ccc(F)cc1 | 0.0 |
| O=C[C@@H](Cl)Cc1ccc(F)cc1 | 4.0 |
| O=C[C@@H](CF)c1ccc(Cl)cc1 | 5.6 |
| O/C(=C\c1ccc(Cl)cc1)CF | 7.8 |
| O/C(=C\F)Cc1ccc(Cl)cc1 | 10.5 |

### C10H10N2OS (±0.6 kcal/mol)

| isomer | relative enthalpy (kcal/mol) |
| --- | --- |
| CSc1cccc(C(=O)NCC#N)c1 | 0.0 |
| CS[C@@H](C#N)NC(=O)c1ccccc1 | 1.9 |

### C11H16N2O3S (±0.7 kcal/mol)

| isomer | relative enthalpy (kcal/mol) |
| --- | --- |
| CC(C)c1cccc(S(=O)(=O)NCC(N)=O)c1 | 0.0 |
| CN(C)c1cccc(NC(=O)CS(C)(=O)=O)c1 | 14.5 |
| CC(=O)CNS(=O)(=O)c1cccc(N(C)C)c1 | 27.0 |
| CO[C@@H]1N[C@H]([C@](C)(C=O)c2cocc2N)CS1 | 44.1 |

### C13H24N2OSi (±0.7 kcal/mol)

| isomer | relative enthalpy (kcal/mol) |
| --- | --- |
| CN(c1ccc[nH]1)[C@@H]1CC[C@@H]([Si](C)(C)C)CO1 | 0.0 |
| CO[C@@](N)(N(C)c1cccc(C)c1)[Si](C)(C)C | 2.7 |

### C7H15OP (±0.4 kcal/mol)

| isomer | relative enthalpy (kcal/mol) |
| --- | --- |
| CP(C)(=O)C1CCCC1 | 0.0 |
| C=CC[C@@H](C)P(C)(C)=O | 15.0 |
| C=C(C)[C@@H](O)CP(C)C | 48.0 |
| C/C(=C/P(C)C)CCO | 48.6 |
| C=CC[C@@H](O)CP(C)C | 49.9 |
| CP(C)[C@@H]1CC[C@@H]1CO | 55.8 |
| CP(C)[C@@H]1C[C@H]1CCO | 56.7 |
| CO[C@@H]1CC[C@H]1P(C)C | 63.5 |

### C8H14N8O (±0.3 kcal/mol)

| isomer | relative enthalpy (kcal/mol) |
| --- | --- |
| O=C(N[C@@H]1CCN[C@@H]2CNN[C@@H]21)c1nnn[nH]1 | 0.0 |
| O=C(N[C@@H]1CCN[C@@H]2CNN[C@H]21)c1nnn[nH]1 | 3.4 |
| O=C(N[C@@H]1CCN[C@H]2CNN[C@@H]21)c1nnn[nH]1 | 3.8 |
| O=C(N[C@@H]1CCN[C@H]2CNN[C@H]21)c1nnn[nH]1 | 5.3 |

### C14H15NO3 (±0.3 kcal/mol)

| isomer | relative enthalpy (kcal/mol) |
| --- | --- |
| O=C(O)[C@@]1(C(=O)Nc2ccccc2)C[C@H]2CC[C@H]21 | 0.0 |
| O=C(O)[C@@]1(C(=O)Nc2ccccc2)C[C@@H]2CC[C@@H]21 | 0.2 |